Deprotonation enthalpies of CP(C)(=O)C1CCCC(C(N)=O)C1 (computed, gas phase, 298.15 K, from a machine-learned potential, ±2 kJ/mol)

| ion formed | atom | deprotonation enthalpy (kJ/mol) |
| --- | --- | --- |
| CP(C)(=O)C1CCCC(C([NH-])=O)C1 | N | 1472.8 |
| CP(C)(=O)C1CCC[C-](C(N)=O)C1 | C | 1541.7 |